## Geometry, computed (isolated molecules, Å, at the energy minimum)

17
C9H4ClNO2
N -1.1880 -4.3570 -2.1413
C 0.8291 2.4122 0.7319
C -0.1416 -2.5761 -0.5134
C -0.5568 2.2839 0.6876
H 1.7573 -0.7036 -0.1558
Cl 1.5204 3.9279 1.1753
O -2.1308 -1.3728 -0.6082
C 1.1073 0.1256 0.0734
H -2.1775 0.9402 0.2754
C -0.2810 -0.0213 0.0223
C -1.1060 1.0670 0.3272
C 1.6652 1.3471 0.4249
H -1.1829 3.1292 0.9298
H 2.7361 1.4755 0.4648
C -0.7651 -3.5672 -1.4091
C -0.9425 -1.2736 -0.3886
O 0.8570 -2.8368 0.1040

Structure: N#CC(=O)C(=O)c1ccc(Cl)cc1

34
C14H16N2O2
H 0.5486 3.6572 -0.8035
C 0.9208 0.2562 -3.3476
H 0.2792 1.1518 2.8392
C -0.5064 0.9211 2.1255
H -1.2705 -5.1106 0.8367
C -1.4233 1.8954 0.0604
H -2.6124 -3.1157 1.0719
H 0.8403 -0.7079 -3.8168
C 1.2320 2.8164 -0.6790
O 1.9373 1.8023 1.3557
C 0.7233 -2.5526 1.2023
C 0.9934 2.0874 0.6318
H -1.4694 1.2005 2.5551
C -1.6855 -1.2488 1.5897
N -0.2893 1.7657 0.9522
H -2.2795 2.2635 0.6267
N -0.4514 -4.5836 0.5838
H -1.6846 0.9336 -0.3857
C -1.6785 -2.5870 1.2139
C 0.7073 -1.2180 1.5779
H 1.0271 -0.1658 -1.1301
H 1.6376 -0.6828 1.7159
O 1.0538 2.4671 -3.0690
C -0.5001 -0.5432 1.7762
H 0.9033 1.7517 -5.0062
H 2.2435 3.2141 -0.6225
C 0.9472 1.4545 -3.9752
H 1.6681 -3.0596 1.0520
H -2.6343 -0.7494 1.7441
H -1.2145 2.5956 -0.7395
C 1.0192 0.5390 -1.9449
C 1.1000 1.8886 -1.8356
H 0.3886 -5.0814 0.8276
C -0.4707 -3.2553 1.0170

Structure: CN(Cc1ccc(N)cc1)C(=O)Cc1ccco1

21
C9H10FN
H 2.0184 0.9839 0.2521
C 0.2402 0.1308 -1.4670
C 0.2234 1.4860 1.3218
C -0.1722 -0.3948 -0.2429
F 1.4904 2.8920 -0.1038
C 0.1114 -2.5648 -1.2322
H -1.9151 -0.8094 1.9355
C 1.5744 1.8181 0.7898
H -0.1441 2.1087 2.1286
C -1.8845 0.2004 1.5257
H 0.8911 -0.3438 -3.4563
H 0.0696 -3.6441 -1.1636
C 0.5686 -0.7375 -2.5012
N 0.5139 -2.0678 -2.4048
H 0.2969 1.2002 -1.6139
C -0.5545 0.4830 0.8892
H -0.5566 -2.2607 0.7779
C -0.2441 -1.7842 -0.1405
H -2.6824 0.2689 0.7859
H -2.0874 0.9033 2.3299
H 2.2427 2.1317 1.5897

Structure: C/C(=C/CF)c1ccncc1